Calculated conformers (gas phase, atoms numbered as in the SMILES, hydrogens last, from a machine-learned potential, ±0.004 eV)

COC(=O)N(C)/C=C\c1ncnc(NC(=O)C2CCCCC2)n1

conformer	shape	ΔE (eV)
1	C1-O2-C3-O4 0°; O2-C3-N5-C6 8°; C3-N5-C7-C8 163°; C7-C8-C9-N10 150°; N12-C13-N14-C15 160°; C15 on C17 equatorial	0.000
2	C1-O2-C3-O4 1°; O2-C3-N5-C6 -7°; C3-N5-C7-C8 -162°; C7-C8-C9-N10 18°; N12-C13-N14-C15 2°; C15 on C17 equatorial	0.046
3	C1-O2-C3-O4 1°; O2-C3-N5-C6 178°; C3-N5-C7-C8 -162°; C7-C8-C9-N10 20°; N12-C13-N14-C15 176°; C15 on C17 axial	0.102
4	C1-O2-C3-O4 8°; O2-C3-N5-C6 -169°; C3-N5-C7-C8 40°; C7-C8-C9-N10 -176°; N12-C13-N14-C15 -4°; C15 on C17 equatorial	0.174
5	C1-O2-C3-O4 0°; O2-C3-N5-C6 -8°; C3-N5-C7-C8 -162°; C7-C8-C9-N10 -164°; N12-C13-N14-C15 1°	0.299

COCCC(=O)CCC(=O)O

conformer	shape	ΔE (eV)
1	C1-O2-C3-C4 177°; O2-C3-C4-C5 -63°; C3-C4-C5-O6 -64°; C4-C5-C7-C8 176°; C5-C7-C8-C9 -68°	0.000
2	C1-O2-C3-C4 -167°; O2-C3-C4-C5 77°; C3-C4-C5-O6 100°; C4-C5-C7-C8 158°; C5-C7-C8-C9 -65°	0.008
3	C1-O2-C3-C4 178°; O2-C3-C4-C5 179°; C3-C4-C5-O6 2°; C4-C5-C7-C8 -163°; C5-C7-C8-C9 66°	0.017
4	C1-O2-C3-C4 -178°; O2-C3-C4-C5 -176°; C3-C4-C5-O6 -88°; C4-C5-C7-C8 -157°; C5-C7-C8-C9 67°	0.044
5	C1-O2-C3-C4 -67°; O2-C3-C4-C5 -48°; C3-C4-C5-O6 127°; C4-C5-C7-C8 -157°; C5-C7-C8-C9 68°	0.047

COc1cccc(C(=O)CN(C)C)c1

conformer	shape	ΔE (eV)
1	C1-O2-C3-C4 179°; C6-C7-C8-O9 -179°; C7-C8-C10-N11 64°; C8-C10-N11-C12 -174°	0.000
2	C1-O2-C3-C4 178°; C6-C7-C8-O9 -2°; C7-C8-C10-N11 61°; C8-C10-N11-C12 -177°	0.016
3	C1-O2-C3-C4 179°; C6-C7-C8-O9 -180°; C7-C8-C10-N11 -180°; C8-C10-N11-C12 65°	0.032
4	C1-O2-C3-C4 2°; C6-C7-C8-O9 0°; C7-C8-C10-N11 63°; C8-C10-N11-C12 -174°	0.034
5	C1-O2-C3-C4 1°; C6-C7-C8-O9 -179°; C7-C8-C10-N11 65°; C8-C10-N11-C12 64°	0.043

C=C/C=C(/O)CC=C

conformer	shape	ΔE (eV)
1	C1-C2-C3-C4 -180°; C3-C4-O5-H13 -164°; C3-C4-C6-C7 128°; C4-C6-C7-C8 109°	0.000
2	C1-C2-C3-C4 -179°; C3-C4-O5-H13 -3°; C3-C4-C6-C7 103°; C4-C6-C7-C8 -125°	0.015
3	C1-C2-C3-C4 -180°; C3-C4-O5-H13 2°; C3-C4-C6-C7 -92°; C4-C6-C7-C8 9°	0.025
4	C1-C2-C3-C4 -179°; C3-C4-O5-H13 -3°; C3-C4-C6-C7 97°; C4-C6-C7-C8 116°	0.025
5	C1-C2-C3-C4 180°; C3-C4-O5-H13 -163°; C3-C4-C6-C7 119°; C4-C6-C7-C8 -15°	0.039

18
C=C/C=C(/O)CC=C conformer 1, 0.000 eV
C -2.51 1.76 1.85
C -1.43 1.29 1.21
C -1.51 0.36 0.10
C -0.47 -0.14 -0.58
O -0.72 -0.97 -1.63
C 0.99 0.13 -0.34
C 1.76 -1.15 -0.21
C 2.62 -1.59 -1.13
H -3.50 1.46 1.57
H -2.41 2.46 2.67
H -0.45 1.63 1.52
H -2.50 0.05 -0.22
H 0.09 -1.44 -1.86
H 1.11 0.74 0.56
H 1.38 0.71 -1.18
H 1.56 -1.75 0.67
H 3.13 -2.54 -1.01
H 2.84 -1.01 -2.02

18
C=C/C=C(/O)CC=C conformer 2, 0.015 eV
C -2.18 1.47 -1.74
C -1.39 0.91 -0.82
C -0.04 1.34 -0.54
C 0.79 0.80 0.37
O 2.07 1.23 0.55
C 0.49 -0.35 1.28
C 1.13 -1.62 0.80
C 0.46 -2.75 0.58
H -3.18 1.11 -1.92
H -1.83 2.30 -2.34
H -1.78 0.07 -0.24
H 0.34 2.17 -1.13
H 2.26 1.92 -0.09
H 0.89 -0.09 2.26
H -0.58 -0.49 1.39
H 2.20 -1.58 0.61
H 0.95 -3.64 0.23
H -0.61 -2.81 0.75

18
C=C/C=C(/O)CC=C conformer 3, 0.025 eV
C -0.78 0.97 -2.79
C -0.48 0.84 -1.49
C -1.13 -0.10 -0.61
C -0.84 -0.25 0.70
O -1.45 -1.19 1.49
C 0.17 0.53 1.47
C 1.54 -0.10 1.52
C 1.93 -1.15 0.80
H -1.55 0.37 -3.25
H -0.27 1.68 -3.42
H 0.31 1.46 -1.08
H -1.89 -0.74 -1.04
H -2.05 -1.70 0.95
H -0.20 0.63 2.49
H 0.25 1.54 1.07
H 2.24 0.38 2.19
H 2.94 -1.53 0.89
H 1.26 -1.65 0.11

18
C=C/C=C(/O)CC=C conformer 4, 0.025 eV
C -2.64 0.46 2.00
C -1.70 0.46 1.05
C -1.19 -0.75 0.42
C -0.23 -0.79 -0.52
O 0.23 -1.96 -1.05
C 0.51 0.38 -1.09
C 1.83 0.59 -0.41
C 3.01 0.48 -1.02
H -2.99 1.39 2.44
H -3.07 -0.46 2.37
H -1.29 1.41 0.72
H -1.62 -1.69 0.76
H -0.21 -2.69 -0.61
H 0.67 0.19 -2.16
H -0.10 1.28 -1.00
H 1.79 0.83 0.64
H 3.08 0.23 -2.07
H 3.93 0.64 -0.48

CC[C@@]1(N)CCCc2ccc(O)c(NC)c2[C@H]1Br

conformer	shape	ΔE (eV)
1	C1-C2-C3-N4 62°; C2-C3-N4-H24 55°; C10-C11-O12-H34 -172°; C11-C13-N14-C15 100°	0.000
2	C1-C2-C3-N4 -63°; C2-C3-N4-H24 59°; C10-C11-O12-H34 -172°; C11-C13-N14-C15 100°	0.043
3	C1-C2-C3-N4 64°; C2-C3-N4-H24 -69°; C10-C11-O12-H34 -2°; C11-C13-N14-C15 100°	0.193
4	C1-C2-C3-N4 -64°; C2-C3-N4-H24 -51°; C10-C11-O12-H34 169°; C11-C13-N14-C15 -90°	0.198
5	C1-C2-C3-N4 60°; C2-C3-N4-H24 -57°; C10-C11-O12-H34 169°; C11-C13-N14-C15 -91°	0.200

C[C@@H](CCN)n1nnnc1/C=N/O

conformer	shape	ΔE (eV)
1	C1-C2-C3-C4 -179°; C2-C3-C4-N5 56°; C3-C4-N5-H22 72°; C1-C2-N6-N7 -83°; N9-C10-C11-N12 168°	0.000
2	C1-C2-C3-C4 -61°; C2-C3-C4-N5 -55°; C3-C4-N5-H22 -62°; C1-C2-N6-N7 -40°; N9-C10-C11-N12 -172°	0.041
3	C1-C2-C3-C4 -177°; C2-C3-C4-N5 180°; C3-C4-N5-H22 -56°; C1-C2-N6-N7 -57°; N9-C10-C11-N12 -174°	0.070
4	C1-C2-C3-C4 82°; C2-C3-C4-N5 -62°; C3-C4-N5-H22 -159°; C1-C2-N6-N7 -38°; N9-C10-C11-N12 -173°	0.086
5	C1-C2-C3-C4 59°; C2-C3-C4-N5 178°; C3-C4-N5-H22 -67°; C1-C2-N6-N7 -31°; N9-C10-C11-N12 -176°	0.093